# Proton affinities (calculated, isolated molecules, 298.15 K, machine-learned potential, ±2 kJ/mol)

## N#CN1C=CC=CC1

{"ion_formed": "[NH+]#CN1C=CC=CC1", "atom": "N", "proton_affinity_kj_per_mol": 844}
{"ion_formed": "N#C[NH+]1C=CC=CC1", "atom": "N", "proton_affinity_kj_per_mol": 768}

## N#Cc1ccc(N2C=CC=CC2)cc1

{"ion_formed": "N#Cc1ccc([NH+]2C=CC=CC2)cc1", "atom": "N", "proton_affinity_kj_per_mol": 866}
{"ion_formed": "[NH+]#Cc1ccc(N2C=CC=CC2)cc1", "atom": "N", "proton_affinity_kj_per_mol": 858}